Isomers (calculated, isolated molecules, 298.15 K)

C3H7FN2O2 (±1.5 kJ/mol)

isomer	relative enthalpy (kJ/mol)
ON[C@]1(F)CNCO1	228
NN[C@H](CF)C(=O)O	123
O=C(NCO)NCF	0

C11H20N6O4S (±1.3 kJ/mol)

isomer	relative enthalpy (kJ/mol)
C[C@H]1[C@@H](NC(=O)CCCO)CC[C@@H]1NS(=O)(=O)c1nnn[nH]1	35
C[C@@H]1[C@H](NC(=O)CCCO)CC[C@@H]1NS(=O)(=O)c1nnn[nH]1	23
C[C@H]1[C@H](NC(=O)CCCO)CC[C@@H]1NS(=O)(=O)c1nnn[nH]1	4
C[C@H]1[C@H](NC(=O)CCCO)CC[C@H]1NS(=O)(=O)c1nnn[nH]1	0

C12H28FN6O3PSi (±1.4 kJ/mol)

isomer	relative enthalpy (kJ/mol)
CN1[C@H](F)C[C@](O)(NN)N[C@@]2([Si](C)(C)CP(C)C)[C@H]([N+](=O)[O-])[C@]12N	137
CN1[C@H](F)C[C@](O)(NN)N[C@]2([Si](C)(C)CP(C)C)[C@@H]([N+](=O)[O-])[C@]12N	15
CN1[C@H](F)C[C@](O)(NN)N[C@]2([Si](C)(C)CP(C)C)[C@H]([N+](=O)[O-])[C@]12N	9
CN1[C@H](F)C[C@](O)(NN)N[C@@]2([Si](C)(C)CP(C)C)[C@H]([N+](=O)[O-])[C@@]12N	0

C17H29N3O4 (±4 kJ/mol)

isomer	relative enthalpy (kJ/mol)
O=[N+]([O-])[C@]12CCCN[C@]1(CO)C[C@H](CN[C@@H]1CO[C@@H]3CCC[C@H]13)C2	434
CCO[C@]1(C(=O)/C=N/[C@H]2CCC[C@H](N)C2)C[C@@H]2OCCC[C@@]21NO	433
COC(=O)[C@H]1CC[C@H](N)[C@@H](NC(=O)N[C@]23CCCC[C@@H]2CCC3)O1	0

C3H8O2SSi (±1.4 kJ/mol)

isomer	relative enthalpy (kJ/mol)
C[S@](=O)[C@H]1O[C@@H]1[SiH3]	207
C[S@](=O)CC(=O)[SiH3]	112
OCC(=S)OC[SiH3]	68
O=C(CS)[C@H](O)[SiH3]	25
O=C(C[SiH3])[C@H](O)S	0

C7H10F3NOS (±1 kJ/mol)

isomer	relative enthalpy (kJ/mol)
O[C@H]1CS[C@@H]2CCN[C@@]12C(F)(F)F	80
O[C@H]1CS[C@H]2CCN[C@]12C(F)(F)F	80
O[C@H]1CS[C@@H]2CCN[C@]12C(F)(F)F	11
O[C@H]1CS[C@H]2CCN[C@@]12C(F)(F)F	0

C16H22N4OS (±1.3 kJ/mol)

isomer	relative enthalpy (kJ/mol)
C(#C[C@H]1C[C@H]2SCOC[C@H]2C[C@@H]2CNCN[C@H]21)c1cc[nH]n1	25
C(#C[C@H]1C[C@H]2SCOC[C@H]2C[C@@H]2CNCN[C@@H]21)c1cc[nH]n1	20
C(#C[C@H]1C[C@H]2SCOC[C@H]2C[C@H]2CNCN[C@@H]21)c1cc[nH]n1	4
C(#C[C@H]1C[C@H]2SCOC[C@H]2C[C@H]2CNCN[C@H]21)c1cc[nH]n1	0

C9H11NO2 (±0.9 kJ/mol)

isomer	relative enthalpy (kJ/mol)
Cc1ccc(/C(O)=N\O)c(C)c1	22
Cc1ccc(/C(O)=N/O)c(C)c1	0